Conformers (computed, gas phase, atoms numbered as in the SMILES, hydrogens last, ±0.4 kJ/mol)

CSCC(=O)O[C@@H](C)CS(C)(=O)=O

conformer  shape                                                                                      ΔE (kJ/mol)
1          C1-S2-C3-C4 -74°; S2-C3-C4-O5 84°; C3-C4-O6-C7 174°; C4-O6-C7-C8 161°; O6-C7-C9-S10 152°   0.00
2          C1-S2-C3-C4 69°; S2-C3-C4-O5 -8°; C3-C4-O6-C7 -180°; C4-O6-C7-C8 162°; O6-C7-C9-S10 152°   7.04
3          C1-S2-C3-C4 168°; S2-C3-C4-O5 -130°; C3-C4-O6-C7 173°; C4-O6-C7-C8 136°; O6-C7-C9-S10 63°  10.93
4          C1-S2-C3-C4 71°; S2-C3-C4-O5 -88°; C3-C4-O6-C7 -179°; C4-O6-C7-C8 85°; O6-C7-C9-S10 77°    10.97
5          C1-S2-C3-C4 -177°; S2-C3-C4-O5 97°; C3-C4-O6-C7 177°; C4-O6-C7-C8 161°; O6-C7-C9-S10 152°  11.77

C=C[C@@H](OC(=O)CB(O)O)Oc1ccccc1

conformer  shape                                                                                                                  ΔE (kJ/mol)
1          C1-C2-C3-O4 -123°; C2-C3-O4-C5 -161°; C3-O4-C5-O6 20°; O4-C5-C7-B8 77°; C5-C7-B8-O9 -18°                               0.00
2          C1-C2-C3-O4 18°; C2-C3-O4-C5 -153°; C3-O4-C5-O6 4°; O4-C5-C7-B8 147°; C5-C7-B8-O9 21°; hydrogen bond O9-H···O6 1.95 Å  2.00
3          C1-C2-C3-O4 119°; C2-C3-O4-C5 -163°; C3-O4-C5-O6 20°; O4-C5-C7-B8 78°; C5-C7-B8-O9 -20°                                13.15
4          C1-C2-C3-O4 118°; C2-C3-O4-C5 -162°; C3-O4-C5-O6 5°; O4-C5-C7-B8 84°; C5-C7-B8-O9 12°                                  30.02
5          C1-C2-C3-O4 -144°; C2-C3-O4-C5 -148°; C3-O4-C5-O6 1°; O4-C5-C7-B8 -83°; C5-C7-B8-O9 -176°                              30.84

CC(=O)N[C@@H]1C[C@@H]1B(O)O

conformer  shape                                                                                                                          ΔE (kJ/mol)
1          C1-C2-N4-C5 175°; C2-N4-C5-C6 148°; C6-C7-B8-O9 49°; C7-B8-O9-H19 178°; C7-B8-O10-H20 10°; hydrogen bond O10-H···O3 1.88 Å     0.00
2          C1-C2-N4-C5 171°; C2-N4-C5-C6 149°; C6-C7-B8-O9 -133°; C7-B8-O9-H19 9°; C7-B8-O10-H20 178°; hydrogen bond O9-H···O3 1.89 Å     1.32
3          C1-C2-N4-C5 -174°; C2-N4-C5-C6 122°; C6-C7-B8-O9 154°; C7-B8-O9-H19 176°; C7-B8-O10-H20 -179°                                  21.17
4          C1-C2-N4-C5 176°; C2-N4-C5-C6 -121°; C6-C7-B8-O9 -40°; C7-B8-O9-H19 178°; C7-B8-O10-H20 -180°; hydrogen bond N4-H···O9 2.12 Å  21.95
5          C1-C2-N4-C5 8°; C2-N4-C5-C6 148°; C6-C7-B8-O9 -10°; C7-B8-O9-H19 -174°; C7-B8-O10-H20 -180°                                    26.47